Deprotonation enthalpies, calculated (gas phase, 298.15 K, machine-learned potential, ±0.02 eV):

**CC(C)(C)CC(=O)CN[N+](=O)[O-]**

ion formed	atom	deprotonation enthalpy (eV)
CC(C)(C)CC(=O)C[N-][N+](=O)[O-]	N	14.410
CC(C)(C)CC(=O)[CH-]N[N+](=O)[O-]	C	14.772
CC(C)(C)[CH-]C(=O)CN[N+](=O)[O-]	C	14.908

**CC(C)(C)CC(=O)COS(C)(=O)=O**

ion formed	atom	deprotonation enthalpy (eV)
CC(C)(C)CC(=O)[CH-]OS(C)(=O)=O	C	14.971
CC(C)(C)[CH-]C(=O)COS(C)(=O)=O	C	15.040
[CH2-]S(=O)(=O)OCC(=O)CC(C)(C)C	C	15.470

**CC(C)(C)CC(=O)CS**

ion formed	atom	deprotonation enthalpy (eV)
CC(C)(C)CC(=O)C[S-]	S	14.862
CC(C)(C)CC(=O)[CH-]S	C	15.304
CC(C)(C)[CH-]C(=O)CS	C	15.362

**CC(C)(C)CC(=O)CS(C)(=O)=O**

ion formed	atom	deprotonation enthalpy (eV)
CC(C)(C)CC(=O)[CH-]S(C)(=O)=O	C	14.661
CC(C)(C)[CH-]C(=O)CS(C)(=O)=O	C	15.056
[CH2-]S(=O)(=O)CC(=O)CC(C)(C)C	C	15.590

**CC(C)(C)CC(=O)C[N+](=O)[O-]**

ion formed	atom	deprotonation enthalpy (eV)
CC(C)(C)CC(=O)[CH-][N+](=O)[O-]	C	14.354
CC(C)(C)[CH-]C(=O)C[N+](=O)[O-]	C	15.065

**CC(C)(C)CC(=O)Cc1ccccc1**

ion formed	atom	deprotonation enthalpy (eV)
CC(C)(C)CC(=O)[CH-]c1ccccc1	C	15.086
CC(C)(C)[CH-]C(=O)Cc1ccccc1	C	15.562

**CC(C)CC(=O)CC(C)(C)C**

ion formed	atom	deprotonation enthalpy (eV)
CC(C)CC(=O)[CH-]C(C)(C)C	C	15.678
CC(C)[CH-]C(=O)CC(C)(C)C	C	15.718

**CC(C)CC(=O)CC(N)=O**

ion formed	atom	deprotonation enthalpy (eV)
CC(C)CC(=O)[CH-]C(N)=O	C	14.704
CC(C)[CH-]C(=O)CC(N)=O	C	15.163
CC(C)CC(=O)CC([NH-])=O	N	15.313

**CC(C)CC(=O)CC1CC1**

ion formed	atom	deprotonation enthalpy (eV)
CC(C)CC(=O)[CH-]C1CC1	C	15.728
CC(C)[CH-]C(=O)CC1CC1	C	15.779

**CC(C)CC(=O)CCN**

ion formed	atom	deprotonation enthalpy (eV)
CC(C)[CH-]C(=O)CCN	C	15.694
CC(C)CC(=O)[CH-]CN	C	15.732
CC(C)CC(=O)CC[NH-]	N	16.775

**CC(C)CC(=O)CN**

ion formed	atom	deprotonation enthalpy (eV)
CC(C)[CH-]C(=O)CN	C	15.678
CC(C)CC(=O)[CH-]N	C	15.747
CC(C)CC(=O)C[NH-]	N	16.708

**CC(C)CC(=O)COO**

ion formed	atom	deprotonation enthalpy (eV)
CC(C)[CH-]C(=O)COO	C	15.137
CC(C)CC(=O)CO[O-]	O	15.547